A relaxed molecule, computed positions (Å). Atoms in the order of the SMILES, hydrogens last

## C/N=C(\CCC(=O)O)COC

Bonds of each atom but hydrogen, with their lengths:
C1: N2 1.46, H12 1.09, H13 1.09, H14 1.09
N2: C1 1.46, C3 1.27
C3: N2 1.27, C4 1.52, C9 1.52
C4: C3 1.52, C5 1.52, H15 1.09, H16 1.09
C5: C4 1.52, C6 1.50, H17 1.09, H18 1.09
C6: C5 1.50, O7 1.20, O8 1.35
O7: C6 1.20
O8: C6 1.35, H19 0.96
C9: C3 1.52, O10 1.42, H20 1.08, H21 1.09
O10: C9 1.42, C11 1.41
C11: O10 1.41, H22 1.09, H23 1.09, H24 1.10

Double bonds: N2=C3, C6=O7

24
C/N=C(\CCC(=O)O)COC
C -1.17 2.18 -1.24
N -0.06 1.87 -0.35
C 0.07 0.69 0.10
C -0.87 -0.48 -0.11
C -0.16 -1.72 -0.64
C 0.37 -1.52 -2.03
O 0.07 -0.63 -2.78
O 1.25 -2.49 -2.37
C 1.29 0.41 0.96
O 0.99 -0.39 2.09
C 0.27 0.33 3.06
H -1.05 3.20 -1.60
H -1.19 1.51 -2.10
H -2.12 2.11 -0.72
H -1.31 -0.73 0.85
H -1.68 -0.20 -0.79
H 0.64 -2.04 0.02
H -0.86 -2.56 -0.69
H 1.51 -2.31 -3.28
H 1.73 1.36 1.24
H 2.02 -0.15 0.38
H 0.05 -0.35 3.88
H 0.86 1.17 3.44
H -0.67 0.73 2.66